**Bonds broken and formed (calculated, gas phase, 298.15 K, bond dissociation enthalpies in kcal/mol, ±0.6 kcal/mol)**

CC(C)(C)c1cnc(C(C)(C)C)cn1 + chlorine, ClCl -> hydrogen chloride, Cl + CC(C)(C)c1cnc(C(C)(C)C)c(Cl)n1
Broken: H-C in CC(C)(C)c1cnc(C(C)(C)C)cn1 105.3, Cl-Cl in chlorine, ClCl 57.8
Formed: H-Cl in hydrogen chloride, Cl 103.0, C-Cl in CC(C)(C)c1cnc(C(C)(C)C)c(Cl)n1 87.5
ΔH = 163.1 - 190.5 = -27.4 kcal/mol

CC(C)(C)c1cnc(C(F)(F)F)cn1 + hydrogen fluoride, F -> Fc1cnc(C(F)(F)F)cn1 + isobutane, CC(C)C
Broken: C-C in CC(C)(C)c1cnc(C(F)(F)F)cn1 97.7, F-H in hydrogen fluoride, F 136.3
Formed: C-F in Fc1cnc(C(F)(F)F)cn1 125.2, C-H in isobutane, CC(C)C 96.8
ΔH = 234.0 - 222.0 = 12.0 kcal/mol

CC(C)(C)c1cnc(C=O)cn1 + water, O -> CC(C)(C)c1cnc(C(=O)O)cn1 + hydrogen, [H][H]
Broken: C-H in CC(C)(C)c1cnc(C=O)cn1 93.0, O-H in water, O 118.6
Formed: C-O in CC(C)(C)c1cnc(C(=O)O)cn1 111.9, H-H in hydrogen, [H][H] 104.1
ΔH = 211.6 - 216.0 = -4.4 kcal/mol